## Geometry and vibrations, computed (isolated molecules, Å, at the energy minimum)

### O=Cc1cccc(-c2ccc([N+](=O)[O-])cc2)c1, C13H9NO3

26
O=Cc1cccc(-c2ccc([N+](=O)[O-])cc2)c1 C13H9NO3
O -3.0928 1.5376 3.0566
C -2.1343 2.2735 3.0161
C -0.9687 2.0713 2.1271
C 0.0739 2.9926 2.1431
C 1.1727 2.8034 1.3122
C 1.2235 1.6968 0.4757
C 0.1797 0.7616 0.4514
C 0.2403 -0.4114 -0.4466
C 1.4489 -1.0782 -0.6693
C 1.5110 -2.1791 -1.5104
C 0.3471 -2.6042 -2.1308
N 0.4047 -3.7675 -3.0235
O -0.6280 -4.1026 -3.5843
O 1.4825 -4.3298 -3.1509
C -0.8688 -1.9688 -1.9353
C -0.9137 -0.8717 -1.0882
C -0.9164 0.9617 1.2853
H -2.0791 3.1670 3.6628
H 0.0217 3.8516 2.7999
H 1.9826 3.5182 1.3087
H 2.0696 1.5654 -0.1851
H 2.3441 -0.7483 -0.1614
H 2.4332 -2.7106 -1.6838
H -1.7486 -2.3288 -2.4444
H -1.8506 -0.3540 -0.9393
H -1.7345 0.2545 1.3144

Harmonic vibrations (cm^-1): 37, 49, 65, 78, 116, 142, 190, 236, 244, 259, 316, 396, 420, 443, 447, 471, 497, 536, 576, 638, 657, 665, 704, 709, 746, 767, 810, 852, 865, 876, 911, 934, 944, 988, 999, 1003, 1015, 1022, 1033, 1063, 1113, 1124, 1134, 1184, 1201, 1204, 1290, 1313, 1329, 1338, 1352, 1385, 1413, 1431, 1478, 1513, 1542, 1584, 1632, 1647, 1652, 1655, 1757, 2936, 3177, 3186, 3193, 3196, 3199, 3207, 3235, 3236
Zero-point energy: 120.9 kcal/mol
Entropy at 298.15 K (vibrations below 60 cm^-1 counted as 60): 492.6 J/(mol K)
Rotational constants (GHz): 1.257, 0.201, 0.178

### CN(CCl)c1ccncc1, C7H9ClN2

19
CN(CCl)c1ccncc1 C7H9ClN2
C 1.3424 1.6386 -0.6276
N 0.5204 0.4744 -0.9140
C -0.1835 0.4832 -2.1276
Cl -1.7017 1.5172 -2.1028
C 0.0267 -0.2613 0.1593
C -1.0774 -1.1136 0.0428
C -1.4837 -1.8447 1.1484
N -0.9019 -1.7985 2.3495
C 0.1384 -0.9696 2.4531
C 0.6321 -0.1891 1.4183
H 1.5598 2.1458 -1.5630
H 2.2860 1.3399 -0.1765
H 0.8329 2.3377 0.0387
H -0.5204 -0.5076 -2.4041
H 0.4258 0.9100 -2.9142
H -1.6459 -1.1945 -0.8702
H -2.3411 -2.4998 1.0607
H 0.6121 -0.9200 3.4253
H 1.4791 0.4519 1.6040

Harmonic vibrations (cm^-1): 51, 77, 114, 158, 214, 282, 372, 394, 410, 504, 547, 553, 644, 676, 745, 774, 821, 841, 947, 969, 1001, 1006, 1030, 1095, 1132, 1137, 1150, 1240, 1257, 1258, 1304, 1329, 1387, 1406, 1455, 1470, 1497, 1516, 1530, 1545, 1610, 1646, 3032, 3109, 3126, 3149, 3172, 3174, 3195, 3224, 3227
Zero-point energy: 96.5 kcal/mol
Entropy at 298.15 K (vibrations below 60 cm^-1 counted as 60): 402.7 J/(mol K)
Rotational constants (GHz): 2.155, 0.750, 0.607

### [C-]#[N+]CCOC, C4H7NO

13
[C-]#[N+]CCOC C4H7NO
C 0.9946 0.3927 3.4312
N 0.7308 -0.1806 2.4464
C 0.3995 -0.8238 1.2212
C 0.0476 0.2104 0.1690
O -0.2646 -0.5005 -0.9998
C -0.6280 0.3653 -2.0533
H -0.4453 -1.4884 1.3860
H 1.2485 -1.4178 0.8913
H 0.8956 0.8847 0.0074
H -0.8048 0.8103 0.5057
H 0.1915 1.0448 -2.3028
H -1.5085 0.9567 -1.7877
H -0.8569 -0.2538 -2.9146

Harmonic vibrations (cm^-1): 94, 106, 123, 228, 264, 275, 420, 481, 817, 968, 1021, 1091, 1144, 1179, 1191, 1241, 1252, 1317, 1348, 1438, 1485, 1502, 1508, 1515, 1536, 2196, 2998, 3005, 3040, 3064, 3086, 3141, 3151
Zero-point energy: 67.5 kcal/mol
Entropy at 298.15 K (vibrations below 60 cm^-1 counted as 60): 348.3 J/(mol K)
Rotational constants (GHz): 17.856, 1.509, 1.429

### COC(=O)c1ccc2ccc(C(F)(F)F)cc2n1, C12H8F3NO2

26
COC(=O)c1ccc2ccc(C(F)(F)F)cc2n1 C12H8F3NO2
C -3.4446 0.0602 3.5334
O -2.4788 0.0479 2.4755
C -1.2189 0.1237 2.8890
O -0.8835 0.2037 4.0468
C -0.2252 0.0977 1.7635
C 1.1451 0.1633 2.1115
C 2.0746 0.1383 1.1094
C 1.6393 0.0489 -0.2322
C 2.5316 0.0189 -1.3327
C 2.0515 -0.0691 -2.6098
C 0.6549 -0.1331 -2.8374
C 0.1825 -0.2298 -4.2573
F -1.1444 -0.3034 -4.3522
F 0.6890 -1.3117 -4.8652
F 0.5775 0.8318 -4.9741
C -0.2339 -0.1065 -1.7991
C 0.2450 -0.0125 -0.4685
N -0.6744 0.0124 0.5327
H -4.4076 -0.0149 3.0429
H -3.3698 0.9837 4.1011
H -3.2824 -0.7829 4.1997
H 1.4151 0.2306 3.1540
H 3.1335 0.1843 1.3260
H 3.5961 0.0665 -1.1484
H 2.7286 -0.0917 -3.4516
H -1.3006 -0.1565 -1.9571

Harmonic vibrations (cm^-1): 20, 33, 71, 85, 88, 149, 166, 166, 198, 260, 271, 296, 335, 360, 363, 422, 429, 486, 511, 529, 584, 600, 604, 622, 642, 692, 757, 770, 788, 804, 827, 839, 881, 935, 949, 964, 984, 1007, 1012, 1079, 1134, 1166, 1169, 1178, 1185, 1202, 1227, 1229, 1272, 1297, 1344, 1365, 1379, 1424, 1469, 1477, 1493, 1497, 1506, 1553, 1612, 1645, 1683, 1773, 3067, 3149, 3184, 3186, 3187, 3208, 3224, 3228
Zero-point energy: 114.8 kcal/mol
Entropy at 298.15 K (vibrations below 60 cm^-1 counted as 60): 516.5 J/(mol K)
Rotational constants (GHz): 0.928, 0.195, 0.166

### CN(C)c1cc(CC#N)on1, C7H9N3O

20
CN(C)c1cc(CC#N)on1 C7H9N3O
C 2.1607 1.7823 -0.8680
N 1.5049 0.9148 0.0942
C 2.3627 -0.1070 0.6632
C 0.2260 0.5349 -0.2280
C -0.5851 -0.4333 0.4486
C -1.7603 -0.3633 -0.2103
C -3.0637 -1.0723 -0.0496
C -3.0083 -2.0338 1.0487
N -2.9419 -2.7897 1.9198
O -1.7123 0.5368 -1.1980
N -0.4244 1.1052 -1.2210
H 1.5107 2.6196 -1.1032
H 2.3940 1.2579 -1.8005
H 3.0821 2.1526 -0.4250
H 1.8514 -0.6216 1.4716
H 3.2465 0.3734 1.0765
H 2.6810 -0.8465 -0.0803
H -0.3471 -1.0616 1.2864
H -3.3188 -1.5969 -0.9705
H -3.8582 -0.3517 0.1456

Harmonic vibrations (cm^-1): 40, 77, 91, 125, 180, 193, 223, 245, 332, 349, 368, 391, 474, 510, 605, 618, 716, 755, 790, 928, 940, 959, 968, 1019, 1041, 1086, 1129, 1156, 1179, 1234, 1242, 1280, 1307, 1386, 1451, 1467, 1472, 1489, 1494, 1501, 1512, 1514, 1583, 1672, 2309, 2995, 3006, 3064, 3102, 3104, 3106, 3148, 3156, 3285
Zero-point energy: 99.2 kcal/mol
Entropy at 298.15 K (vibrations below 60 cm^-1 counted as 60): 432.0 J/(mol K)
Rotational constants (GHz): 2.441, 0.628, 0.507

### CP(C)[C@@H]1CSC[C@@H]2CCN[C@@]21SCc1cccc(F)c1, C16H23FNPS2

44
CP(C)[C@@H]1CSC[C@@H]2CCN[C@@]21SCc1cccc(F)c1 C16H23FNPS2
C -0.3775 -3.7986 -0.0444
P -0.5559 -2.1344 -0.7967
C -1.9400 -2.4826 -1.9590
C -1.4027 -1.2604 0.6272
C -2.8776 -1.6149 0.7668
S -3.5909 -0.9714 2.2939
C -3.3056 0.7541 1.8742
C -1.8329 1.0980 1.6745
C -1.7133 2.5180 1.1022
C -1.7115 2.3227 -0.4259
N -1.6319 0.8662 -0.6209
C -1.1377 0.2542 0.5852
S 0.7042 0.5149 0.9100
C 1.3973 0.8244 -0.7419
C 2.8876 0.9201 -0.5944
C 3.6656 -0.2378 -0.5717
C 5.0439 -0.1546 -0.4219
C 5.6683 1.0822 -0.2892
C 4.8770 2.2147 -0.3082
F 5.4638 3.4180 -0.1826
C 3.5026 2.1618 -0.4549
H -1.3143 -4.1714 0.3729
H -0.0335 -4.4979 -0.8059
H 0.3728 -3.7593 0.7440
H -2.3475 -1.5495 -2.3466
H -1.5310 -3.0459 -2.7977
H -2.7472 -3.0626 -1.5124
H -0.8803 -1.6375 1.5109
H -3.0101 -2.6961 0.7997
H -3.4542 -1.2242 -0.0712
H -3.7065 1.3519 2.6923
H -3.8763 0.9898 0.9737
H -1.3097 0.9887 2.6249
H -2.5383 3.1482 1.4321
H -0.7830 2.9762 1.4265
H -0.8657 2.8467 -0.8765
H -2.6212 2.7002 -0.8917
H -1.1088 0.6023 -1.4446
H 1.1350 -0.0067 -1.3948
H 0.9982 1.7547 -1.1440
H 3.1819 -1.2005 -0.6697
H 5.6405 -1.0554 -0.4099
H 6.7376 1.1758 -0.1744
H 2.9287 3.0780 -0.4598

Harmonic vibrations (cm^-1): 11, 16, 39, 48, 63, 76, 110, 126, 143, 155, 183, 184, 201, 211, 232, 238, 243, 265, 281, 288, 297, 305, 338, 376, 393, 431, 437, 446, 460, 521, 550, 604, 618, 640, 683, 698, 715, 726, 739, 756, 761, 770, 792, 805, 807, 822, 830, 842, 884, 890, 895, 912, 914, 918, 925, 966, 966, 971, 990, 999, 1020, 1031, 1054, 1087, 1092, 1110, 1146, 1149, 1167, 1176, 1180, 1186, 1196, 1219, 1247, 1253, 1264, 1272, 1288, 1297, 1309, 1312, 1317, 1326, 1333, 1340, 1340, 1367, 1376, 1443, 1453, 1464, 1466, 1475, 1480, 1483, 1485, 1496, 1498, 1526, 1537, 1643, 1661, 3026, 3029, 3031, 3040, 3043, 3050, 3056, 3069, 3074, 3078, 3105, 3111, 3112, 3114, 3117, 3124, 3128, 3130, 3182, 3198, 3201, 3219, 3542
Zero-point energy: 228.5 kcal/mol
Entropy at 298.15 K (vibrations below 60 cm^-1 counted as 60): 640.8 J/(mol K)
Rotational constants (GHz): 0.420, 0.137, 0.116